Computed geometry (isolated molecules, Å, at the energy minimum):

CC(=O)N[C@@H]1C[C@H]2NCC[C@@H]2[C@@H]1CSc1ccns1, C13H19N3OS2:

38
CC(=O)N[C@@H]1C[C@H]2NCC[C@@H]2[C@@H]1CSc1ccns1 C13H19N3OS2
H 0.9684 3.3117 -1.0184
C -1.7384 -1.0804 -2.7919
C 1.8640 3.4044 1.0126
C 0.3185 0.1550 -0.3582
H 1.2889 -1.7813 -0.0112
H -0.0435 -1.3116 2.4750
H -1.5320 -4.2169 2.2378
N -0.0725 -1.5545 1.5012
H 2.9862 -0.4020 0.9224
H -1.7417 -0.5012 -0.1095
H -2.8138 -3.0748 1.8640
H 0.4545 -0.1782 -1.3861
H 2.1246 -0.7445 2.4219
C -1.7733 -3.1585 2.1678
H -1.6429 -2.6950 3.1433
C 1.2166 1.3559 -0.0409
C -1.8844 -1.5742 -4.1121
H -1.7957 -2.6169 -4.3830
C 1.5943 1.1518 1.4136
N -2.1500 -0.7007 -5.0624
C 0.8618 2.8348 -0.0471
S -1.8807 1.4371 -1.4754
C -0.9078 -2.5420 1.0989
H 2.1463 1.2323 -0.6097
H 0.6832 1.2556 2.0211
C -1.1675 0.4200 -0.1576
H 2.6524 3.9951 0.5501
C -1.9151 0.2840 -2.7825
H -1.3642 0.9794 0.7579
C 0.9061 -0.9663 0.5998
H 1.3425 4.0495 1.7176
C 2.0276 -0.2953 1.4340
H -0.1631 2.9959 0.2883
H -1.5183 -1.6980 -1.9333
S -2.2227 0.8026 -4.3894
N 2.4697 2.2598 1.7535
H 3.3828 2.0691 1.3564
O -0.9606 -2.9020 -0.0686

Rotational constants (GHz): 0.400, 0.230, 0.163

CC(=O)N[C@@H]1C[C@@H]2NCS[C@H]2C1, C8H14N2OS:

26
CC(=O)N[C@@H]1C[C@@H]2NCS[C@H]2C1 C8H14N2OS
C 0.0038 0.6313 -1.3677
H -2.9053 0.8338 0.1352
H -0.1192 0.3921 -2.4243
C -0.4027 -1.2038 0.2891
H -1.8143 -0.5505 -1.2149
C 0.8540 -1.4121 -0.5301
O -0.2005 1.6534 1.4913
C -2.3974 2.4349 2.0247
H -1.0248 -2.0911 0.3848
N -1.9150 0.8079 0.2887
C -1.3964 1.6121 1.2510
H -0.0445 1.7095 -1.2448
H 2.9666 -2.6088 -1.8229
H -1.9913 3.4325 2.1640
H 1.5142 0.5088 0.1233
C -1.1102 -0.0861 -0.5264
C 1.2818 0.0206 -0.8235
H -0.1516 -0.8308 1.2816
N 2.0067 -2.1307 -0.0288
H 0.5832 -1.8783 -1.4851
C 3.0461 -1.8883 -1.0136
H -3.3671 2.4991 1.5356
H 2.2837 -1.7134 0.8534
H 4.0332 -1.9449 -0.5658
H -2.5281 1.9848 3.0073
S 2.7949 -0.1820 -1.7822

Rotational constants (GHz): 1.920, 0.451, 0.431

CC(=O)N[C@@H]1C[C@@H]2NNC[C@H]2SCC[C@H]1CCc1cccnc1, C17H26N4OS:

49
CC(=O)N[C@@H]1C[C@@H]2NNC[C@H]2SCC[C@H]1CCc1cccnc1 C17H26N4OS
N -0.5742 -2.9778 2.8638
H 1.0664 -0.9193 -0.5066
S 1.3208 3.0152 -2.1085
H 2.2184 1.2205 -0.7834
H -1.6587 -1.3241 3.4130
H 2.4535 -1.3219 -2.4623
C -0.9876 1.3056 1.7299
C -2.9578 -0.8506 0.1911
C -0.4448 1.3125 0.2897
H -2.9373 -2.7249 1.3038
C -0.0266 0.7496 2.7897
H 4.0854 0.8278 -2.0287
H -0.8442 3.8174 -2.1482
C -0.8389 0.0882 -0.6021
C -3.6367 -2.0253 0.8502
H -0.5420 3.4554 0.2317
C 1.9869 1.3491 -1.8392
H -1.9449 0.7883 1.7780
C 0.3515 -0.6022 -1.2738
C -0.7086 -1.6606 3.0112
H -1.5112 0.4587 -1.3774
C 3.2768 1.1757 -2.6725
H 2.5609 -2.9926 1.6443
C -0.4574 2.8547 -1.8117
H -1.9919 2.6372 -0.3528
H 2.2612 -0.5217 1.9040
H -0.8697 2.1103 -2.4910
C 1.6369 -2.5803 2.0235
O -3.5791 0.1208 -0.2148
N -1.6096 -0.9380 0.0754
H 2.5764 0.5597 -4.4873
H -1.1941 2.3399 2.0110
H 3.5976 2.0952 -3.1607
N 1.9777 -0.6924 -3.1021
N 2.9954 0.1358 -3.6684
H -4.2301 -2.5446 0.0999
C -0.8971 2.6201 -0.3750
H 0.3703 0.5940 -3.0595
H -0.0234 -1.5053 -1.7610
C 1.4663 -1.2072 2.1713
H 0.9126 1.3051 2.7414
H -0.4559 0.9410 3.7754
C 1.0874 0.1974 -2.3370
H -1.1393 -1.7397 0.4582
H -4.3195 -1.6486 1.6079
C 0.5897 -3.4213 2.3710
H 0.6447 1.3341 0.3669
C 0.2627 -0.7176 2.6632
H 0.6810 -4.4934 2.2585

Rotational constants (GHz): 0.343, 0.179, 0.155

CC(=O)N[C@@H]1C[C@H]2NNC[C@@H]2SCC[C@@H]1CCc1cccnc1, C17H26N4OS:

49
CC(=O)N[C@@H]1C[C@H]2NNC[C@@H]2SCC[C@@H]1CCc1cccnc1 C17H26N4OS
H -4.0475 -0.0683 -1.3414
C -3.1709 -0.5825 -0.9553
H 0.2669 0.6792 3.3387
H 3.1570 -1.6102 -1.2838
H -2.9587 -0.6845 2.5440
H 1.5967 2.5991 -0.9244
C 0.5156 -0.5146 1.5661
H -0.5587 -3.4272 5.7796
N -0.9787 0.4158 -0.7220
C 2.1679 -1.2419 -1.0145
H 0.6764 -1.6006 4.6043
H -0.0360 3.1345 -1.2640
C -1.0462 -1.0034 3.4630
H -1.1160 0.7330 2.2492
N 1.4000 2.2174 -4.8313
H 2.6481 0.4983 -4.9899
H -0.3302 1.4066 -2.9648
C -2.3930 -3.0046 4.7465
C -2.3950 -1.2885 3.2473
H -2.6833 -1.1296 -1.7597
H 1.3213 -1.0953 2.0254
C 0.6071 2.2537 -1.2392
H -0.4979 1.8974 0.5435
N -3.0673 -2.2650 3.8635
S 1.2349 -1.0339 -2.5639
H 0.5860 2.2969 -5.4241
C 0.6674 1.7491 -2.6719
C 1.1270 0.5378 0.6421
H -3.5069 -1.2865 -0.1953
H -0.6991 -0.2689 -1.4090
H -0.0806 -1.2211 0.9839
H 1.5546 1.3187 1.2830
N 1.0263 2.8375 -3.5819
C 1.6823 0.7850 -4.5784
C -1.0511 -2.8028 5.0479
H 1.6526 -2.0472 -0.4904
C -0.3694 -1.7875 4.3929
H 2.8242 0.7755 -0.6723
C 0.0437 1.2853 -0.1757
H 0.9173 0.1449 -5.0246
O -2.6852 1.1993 0.5576
C -2.2684 0.4335 -0.2997
H -2.9532 -3.7900 5.2373
C 1.6633 0.6499 -3.0546
C -0.3594 0.0755 2.6763
H 3.0619 -0.3225 0.6475
H 2.6514 0.8897 -2.6602
C 2.3360 -0.0235 -0.1145
H 1.8671 3.2865 -3.2328

Rotational constants (GHz): 0.511, 0.124, 0.116